Enthalpies of isomers, computed (isolated molecules, 298.15 K)

**C13H18N2O (±1.1 kJ/mol)**

isomer	enthalpy above the lowest of these (kJ/mol)
CC(C)(C)/C=N/C(=O)Cc1ccc(N)cc1	0.0
CC(C)(C)/C=N\C(=O)Cc1ccc(N)cc1	11.6

**C11H23NSi (±1 kJ/mol)**

isomer	enthalpy above the lowest of these (kJ/mol)
C[Si](C)(C)[C@H]1CNC[C@H]2CCC[C@@H]21	0.0
C[Si](C)(C)[C@H]1CNC[C@H]2CCC[C@H]21	2.3
C[Si](C)(C)[C@H]1CNC[C@@H]2CCC[C@@H]21	6.3
C[Si](C)(C)[C@H]1CNC[C@@H]2CCC[C@H]21	7.5

**C10H11N3 (±2 kJ/mol)**

isomer	enthalpy above the lowest of these (kJ/mol)
CNc1ccc2ncnc(C)c2c1	0.0
CNc1ccc2nc(C)cnc2c1	14.9
c1ccc(NCn2ccnc2)cc1	59.8
c1c[nH]c(NCc2ccncc2)c1	85.5
c1ccc(CCc2cnn[nH]2)cc1	103.1